Computed bond dissociation enthalpy by substituent (gas phase, 298.15 K, machine-learned potential, ±0.5 kcal/mol)

substituent: molecule, product, bond dissociation enthalpy (kcal/mol)
isopropyl: CC(C)CSCS(C)(=O)=O, CC(C)CS[CH]S(C)(=O)=O + [H], 91.9
cyano: CS(=O)(=O)CSCC#N, CS(=O)(=O)[CH]SCC#N + [H], 94.1
benzyl: CS(=O)(=O)CSCCc1ccccc1, CS(=O)(=O)[CH]SCCc1ccccc1 + [H], 94.1
nitro: CS(=O)(=O)CSC[N+](=O)[O-], CS(=O)(=O)[CH]SC[N+](=O)[O-] + [H], 94.6
vinyl: C=CCSCS(C)(=O)=O, C=CCS[CH]S(C)(=O)=O + [H], 95.0

dimethylamino: COC(=O)c1cccc2cc(N(C)C)[nH]c12, COC(=O)c1cc[c]c2cc(N(C)C)[nH]c12 + [H], 112.8
methylthio: COC(=O)c1cccc2cc(SC)[nH]c12, COC(=O)c1cc[c]c2cc(SC)[nH]c12 + [H], 113.1
ethynyl: C#Cc1cc2cccc(C(=O)OC)c2[nH]1, C#Cc1cc2[c]ccc(C(=O)OC)c2[nH]1 + [H], 113.2
chloro: COC(=O)c1cccc2cc(Cl)[nH]c12, COC(=O)c1cc[c]c2cc(Cl)[nH]c12 + [H], 113.2
carboxy: COC(=O)c1cccc2cc(C(=O)O)[nH]c12, COC(=O)c1cc[c]c2cc(C(=O)O)[nH]c12 + [H], 113.3

phenyl: CN(C)CNC(=O)NCc1ccccc1, [CH2]N(C)C + [NH]C(=O)NCc1ccccc1, 86.2
acetyl: CC(=O)CNC(=O)NCN(C)C, CC(=O)CNC([NH])=O + [CH2]N(C)C, 87.2
chloro: CN(C)CNC(=O)NCCl, [CH2]N(C)C + [NH]C(=O)NCCl, 88.5
carbamoyl: CN(C)CNC(=O)NCC(N)=O, [CH2]N(C)C + [NH]C(=O)NCC(N)=O, 88.5
bromo: CN(C)CNC(=O)NCBr, [CH2]N(C)C + [NH]C(=O)NCBr, 89.2